**Star of single atoms of Al, Cl and H, Al7H7Cl6, computed**

Start (Å):
H -0.60 4.51 -0.12
Al -1.10 2.73 0.02
Cl -1.66 1.00 -0.00
H -2.24 -0.70 0.14
Al -2.82 -2.38 -0.09
Cl -3.34 -4.01 -0.01
H -1.45 -3.59 -0.05
Al -0.11 -2.53 0.03
Cl 1.30 -1.44 -0.04
H 2.72 -0.37 0.08
Al 4.18 0.64 0.03
Cl 5.58 1.66 -0.06
H 2.68 1.93 0.01
Al 0.88 1.91 -0.01
Cl -2.61 1.84 -0.04
H -4.52 1.90 0.05
Al -4.26 0.51 0.03
Cl 1.56 -3.45 -0.07
H 2.97 -4.56 0.02
Al 2.77 -2.38 -0.04

Relaxed: Al5H5Cl5 and Al2H2Cl
Energy released: 1646 kcal/mol, ±2%

Relaxed positions (Å):
H (-1.54, 1.20, 1.91); Al (-0.15, 1.27, 1.02); Cl (0.48, -0.85, 1.42); H (-1.80, -1.88, -0.51); Al (-3.45, -1.54, -0.02); Cl (-3.88, -3.32, 1.04); H (-1.53, -3.73, -2.43); Al (-0.91, -3.10, -1.16); Cl (0.76, -1.68, -1.93); H (3.12, 2.00, 1.10); Al (3.13, 1.22, -0.48); Cl (4.96, 1.63, -1.41); H (2.08, 2.56, -0.84); Al (1.74, 2.98, 0.81); Cl (-1.34, 1.25, -0.87); H (-3.75, 2.15, 0.99); Al (-2.97, 0.80, 0.82); Cl (-0.00, -4.21, 0.36); H (2.90, -2.40, 0.25); Al (2.11, -1.13, -0.20)

Heated to 2200 K, 1.5 ps at each temperature: Al2H2Cl2, AlH3, AlHCl, AlCl2, AlCl and AlH